Heats of reaction, calculated (isolated molecules, 298.15 K, from a machine-learned potential, ±0.6 kcal/mol)

{"reaction": "NC(CO)C(=O)O + chlorine (ClCl) → NC(C(=O)O)C(O)Cl + hydrogen chloride (Cl)", "heat_of_reaction_kcal_per_mol": -34.7, "gibbs_energy_of_reaction_kcal_per_mol": -33.4}
{"reaction": "NC(CO)C(=O)O + methane (C) → CC(N)CO + formic acid (O=CO)", "heat_of_reaction_kcal_per_mol": 8.7, "gibbs_energy_of_reaction_kcal_per_mol": 6.6}
{"reaction": "NC(CO)C(=O)O + methanol (CO) → COC(=O)C(N)CO + water (O)", "heat_of_reaction_kcal_per_mol": -4.8, "gibbs_energy_of_reaction_kcal_per_mol": -4.1}
{"reaction": "NC(CO)C(=O)O + chlorine (ClCl) → NC(Cl)(CO)C(=O)O + hydrogen chloride (Cl)", "heat_of_reaction_kcal_per_mol": -31.3, "gibbs_energy_of_reaction_kcal_per_mol": -30.8}
{"reaction": "NC(CO)C(=O)O → NC(C=O)C(=O)O + hydrogen ([H][H])", "heat_of_reaction_kcal_per_mol": 19.0, "gibbs_energy_of_reaction_kcal_per_mol": 10.3}
{"reaction": "NC(CO)C(=O)O + methylamine (CN) → CNC(=O)C(N)CO + water (O)", "heat_of_reaction_kcal_per_mol": -9.2, "gibbs_energy_of_reaction_kcal_per_mol": -8.6}
{"reaction": "NC(CO)C(=O)O → ethanolamine (NCCO) + carbon dioxide (O=C=O)", "heat_of_reaction_kcal_per_mol": -4.6, "gibbs_energy_of_reaction_kcal_per_mol": -15.5}
{"reaction": "NC(CO)C(=O)O → C=C(N)C(=O)O + water (O)", "heat_of_reaction_kcal_per_mol": 4.0, "gibbs_energy_of_reaction_kcal_per_mol": -7.3}
{"reaction": "NC(Cc1ccccc1)C(=O)O + methylamine (CN) → CNC(=O)C(N)Cc1ccccc1 + water (O)", "heat_of_reaction_kcal_per_mol": -9.0, "gibbs_energy_of_reaction_kcal_per_mol": -8.4}
{"reaction": "NC(Cc1ccccc1)C(=O)O + chlorine (ClCl) → NC(Cc1ccc(Cl)cc1)C(=O)O + hydrogen chloride (Cl)", "heat_of_reaction_kcal_per_mol": -29.2, "gibbs_energy_of_reaction_kcal_per_mol": -28.7}
{"reaction": "NC(Cc1ccccc1)C(=O)O + chlorine (ClCl) → NC(Cl)(Cc1ccccc1)C(=O)O + hydrogen chloride (Cl)", "heat_of_reaction_kcal_per_mol": -31.5, "gibbs_energy_of_reaction_kcal_per_mol": -31.0}
{"reaction": "NC(Cc1ccccc1)C(=O)O + nitric acid (O[N+](=O)[O-]) → NC(Cc1ccccc1[N+](=O)[O-])C(=O)O + water (O)", "heat_of_reaction_kcal_per_mol": -27.8, "gibbs_energy_of_reaction_kcal_per_mol": -26.3}
{"reaction": "NC(Cc1ccccc1)C(=O)O + nitric acid (O[N+](=O)[O-]) → NC(Cc1ccc([N+](=O)[O-])cc1)C(=O)O + water (O)", "heat_of_reaction_kcal_per_mol": -30.1, "gibbs_energy_of_reaction_kcal_per_mol": -28.6}
{"reaction": "NC(Cc1ccccc1)C(=O)O + chlorine (ClCl) → NC(Cc1ccccc1Cl)C(=O)O + hydrogen chloride (Cl)", "heat_of_reaction_kcal_per_mol": -29.8, "gibbs_energy_of_reaction_kcal_per_mol": -29.0}
{"reaction": "NC(Cc1ccccc1)C(=O)O + chlorine (ClCl) → NC(C(=O)O)C(Cl)c1ccccc1 + hydrogen chloride (Cl)", "heat_of_reaction_kcal_per_mol": -29.2, "gibbs_energy_of_reaction_kcal_per_mol": -28.4}
{"reaction": "NC(Cc1ccccc1)C(=O)O + methanol (CO) → COC(=O)C(N)Cc1ccccc1 + water (O)", "heat_of_reaction_kcal_per_mol": -4.5, "gibbs_energy_of_reaction_kcal_per_mol": -3.8}
{"reaction": "NC(Cl)C(=O)O + methanol (CO) → COC(=O)C(N)Cl + water (O)", "heat_of_reaction_kcal_per_mol": -5.7, "gibbs_energy_of_reaction_kcal_per_mol": -4.6}
{"reaction": "NC(Cl)C(=O)O + methylamine (CN) → CNC(=O)C(N)Cl + water (O)", "heat_of_reaction_kcal_per_mol": -9.0, "gibbs_energy_of_reaction_kcal_per_mol": -8.5}
{"reaction": "NC(Cl)C(=O)O + methane (C) → acetic acid (CC(=O)O) + NCCl", "heat_of_reaction_kcal_per_mol": 0.2, "gibbs_energy_of_reaction_kcal_per_mol": -2.4}
{"reaction": "NC(Cl)C(=O)O + chlorine (ClCl) → NC(Cl)(Cl)C(=O)O + hydrogen chloride (Cl)", "heat_of_reaction_kcal_per_mol": -23.5, "gibbs_energy_of_reaction_kcal_per_mol": -22.7}
{"reaction": "NC(Cl)C(=O)O + water (O) → NC(O)C(=O)O + hydrogen chloride (Cl)", "heat_of_reaction_kcal_per_mol": 0.8, "gibbs_energy_of_reaction_kcal_per_mol": 1.9}
{"reaction": "NC(Cl)C(=O)O → NCCl + carbon dioxide (O=C=O)", "heat_of_reaction_kcal_per_mol": -8.9, "gibbs_energy_of_reaction_kcal_per_mol": -19.5}
{"reaction": "NC(Cl)C(=O)O + methane (C) → CC(N)Cl + formic acid (O=CO)", "heat_of_reaction_kcal_per_mol": 3.5, "gibbs_energy_of_reaction_kcal_per_mol": 1.7}